Effects of one substituent (computed, isolated molecules, 298.15 K, machine-learned potential, ±3 kJ/mol)

**Deprotonation enthalpy**

substituent: molecule | product | deprotonation enthalpy (kJ/mol)
carboxy: O=C(CCO)CCC(=O)C(=O)O | O=C(C[CH-]C(=O)C(=O)O)CCO | 1374
methoxycarbonyl: COC(=O)C(=O)CCC(=O)CCO | COC(=O)C(=O)[CH-]CC(=O)CCO | 1414
H: O=CCCC(=O)CCO | O=C[CH-]CC(=O)CCO | 1439
methyl: CC(=O)CCC(=O)CCO | CC(=O)[CH-]CC(=O)CCO | 1462
propargyl: C#CCC(=O)CCC(=O)CCO | C#CCC(=O)[CH-]CC(=O)CCO | 1463
hydroxy: O=C(O)CCC(=O)CCO | O=C(O)[CH-]CC(=O)CCO | 1488

**Hydrolysis of the C(=O)-N bond with O**

substituent: molecule | product | reaction enthalpy (kJ/mol)
fluoro: CC(C)(C)c1cccc(C(=O)NCF)c1 | CC(C)(C)c1cccc(C(=O)O)c1 + NCF | 1
chloro: CC(C)(C)c1cccc(C(=O)NCCl)c1 | CC(C)(C)c1cccc(C(=O)O)c1 + NCCl | 3
bromo: CC(C)(C)c1cccc(C(=O)NCBr)c1 | CC(C)(C)c1cccc(C(=O)O)c1 + NCBr | 5
cyano: CC(C)(C)c1cccc(C(=O)NCC#N)c1 | CC(C)(C)c1cccc(C(=O)O)c1 + N#CCN | 10
trifluoromethyl: CC(C)(C)c1cccc(C(=O)NCC(F)(F)F)c1 | CC(C)(C)c1cccc(C(=O)O)c1 + NCC(F)(F)F | 11
nitro: CC(C)(C)c1cccc(C(=O)NC[N+](=O)[O-])c1 | CC(C)(C)c1cccc(C(=O)O)c1 + NC[N+](=O)[O-] | 14
methoxy: COCNC(=O)c1cccc(C(C)(C)C)c1 | CC(C)(C)c1cccc(C(=O)O)c1 + COCN | 14
ethynyl: C#CCNC(=O)c1cccc(C(C)(C)C)c1 | C#CCN + CC(C)(C)c1cccc(C(=O)O)c1 | 17
acetoxy: CC(=O)OCNC(=O)c1cccc(C(C)(C)C)c1 | CC(=O)OCN + CC(C)(C)c1cccc(C(=O)O)c1 | 18
mercapto: CC(C)(C)c1cccc(C(=O)NCS)c1 | CC(C)(C)c1cccc(C(=O)O)c1 + NCS | 19
methylsulfonyl: CC(C)(C)c1cccc(C(=O)NCS(C)(=O)=O)c1 | CC(C)(C)c1cccc(C(=O)O)c1 + CS(=O)(=O)CN | 21
dimethylamino: CN(C)CNC(=O)c1cccc(C(C)(C)C)c1 | CC(C)(C)c1cccc(C(=O)O)c1 + CN(C)CN | 22
methoxycarbonyl: COC(=O)CNC(=O)c1cccc(C(C)(C)C)c1 | CC(C)(C)c1cccc(C(=O)O)c1 + COC(=O)CN | 22
hydroxy: CC(C)(C)c1cccc(C(=O)NCO)c1 | CC(C)(C)c1cccc(C(=O)O)c1 + NCO | 23
H: CNC(=O)c1cccc(C(C)(C)C)c1 | CC(C)(C)c1cccc(C(=O)O)c1 + CN | 23
formyl: CC(C)(C)c1cccc(C(=O)NCC=O)c1 | CC(C)(C)c1cccc(C(=O)O)c1 + NCC=O | 24
amino: CC(C)(C)c1cccc(C(=O)NCN)c1 | CC(C)(C)c1cccc(C(=O)O)c1 + NCN | 24
isopropyl: CC(C)CNC(=O)c1cccc(C(C)(C)C)c1 | CC(C)(C)c1cccc(C(=O)O)c1 + CC(C)CN | 27
tert-butyl: CC(C)(C)CNC(=O)c1cccc(C(C)(C)C)c1 | CC(C)(C)CN + CC(C)(C)c1cccc(C(=O)O)c1 | 27
aminomethyl: CC(C)(C)c1cccc(C(=O)NCCN)c1 | CC(C)(C)c1cccc(C(=O)O)c1 + NCCN | 28